**Conformers (calculated, isolated molecules, atoms numbered as in the SMILES, hydrogens last, ±0.1 kcal/mol)**

C[C@@H]1CCC[C@H]2[C@@H](CC1)CC[C@H]2S(=O)(=O)c1cc(N)cs1

| conformer | shape | energy above the lowest (kcal/mol) |
| --- | --- | --- |
| 1 | C11-C12-S13-O14 172°; C12-S13-C16-C17 93°; C17-C18-N19-H44 160° | 0.00 |
| 2 | C11-C12-S13-O14 55°; C12-S13-C16-C17 -98°; C17-C18-N19-H44 -160° | 0.06 |
| 3 | C11-C12-S13-O14 -73°; C12-S13-C16-C17 84°; C17-C18-N19-H44 160° | 0.22 |
| 4 | C11-C12-S13-O14 173°; C12-S13-C16-C17 -89°; C17-C18-N19-H44 -34° | 0.44 |

COC(=O)[C@@H]1CC[C@@H](OC)C1

| conformer | shape | energy above the lowest (kcal/mol) |
| --- | --- | --- |
| 1 | C1-O2-C3-O4 -1°; O2-C3-C5-C6 -91°; C7-C8-O9-C10 -74° | 0.00 |
| 2 | C1-O2-C3-O4 -1°; O2-C3-C5-C6 -94°; C7-C8-O9-C10 -171° | 0.08 |
| 3 | C1-O2-C3-O4 1°; O2-C3-C5-C6 -162°; C7-C8-O9-C10 -171° | 0.32 |
| 4 | C1-O2-C3-O4 0°; O2-C3-C5-C6 52°; C7-C8-O9-C10 -75° | 0.96 |
| 5 | C1-O2-C3-O4 -2°; O2-C3-C5-C6 -78°; C7-C8-O9-C10 -172° | 0.98 |

O=C[C@@H]1CCNC[C@@H]1S(=O)(=O)c1ccc2nccnc2c1

| conformer | shape | energy above the lowest (kcal/mol) |
| --- | --- | --- |
| 1 | O1-C2-C3-C4 -1°; C7-C8-S9-O10 167°; C8-S9-C12-C13 84°; C2 on C3 equatorial; S9 on C8 axial | 0.00 |
| 2 | O1-C2-C3-C4 -6°; C7-C8-S9-O10 -174°; C8-S9-C12-C13 81°; C2 on C3 axial; S9 on C8 equatorial | 0.29 |
| 3 | O1-C2-C3-C4 -99°; C7-C8-S9-O10 61°; C8-S9-C12-C13 90°; C2 on C3 axial; S9 on C8 equatorial | 0.74 |
| 4 | O1-C2-C3-C4 -99°; C7-C8-S9-O10 62°; C8-S9-C12-C13 -81°; C2 on C3 axial; S9 on C8 equatorial | 1.10 |

O=C[C@@H]1CCNC[C@H]1S(=O)(=O)c1ccc2nccnc2c1

| conformer | shape | energy above the lowest (kcal/mol) |
| --- | --- | --- |
| 1 | O1-C2-C3-C4 133°; C7-C8-S9-O10 44°; C8-S9-C12-C13 -77°; C2 on C3 axial; S9 on C8 axial | 0.00 |
| 2 | O1-C2-C3-C4 131°; C7-C8-S9-O10 71°; C8-S9-C12-C13 74°; C2 on C3 axial; S9 on C8 axial | 1.01 |
| 3 | O1-C2-C3-C4 132°; C7-C8-S9-O10 -63°; C8-S9-C12-C13 -100°; C2 on C3 axial; S9 on C8 axial | 1.42 |
| 4 | O1-C2-C3-C4 76°; C7-C8-S9-O10 156°; C8-S9-C12-C13 -76°; C2 on C3 equatorial; S9 on C8 equatorial | 1.49 |
| 5 | O1-C2-C3-C4 99°; C7-C8-S9-O10 99°; C8-S9-C12-C13 69°; C2 on C3 equatorial; S9 on C8 equatorial | 2.50 |